## Conformers (computed, isolated molecules, atoms numbered as in the SMILES, hydrogens last, machine-learned potential, ±0.4 kJ/mol)

### C#C[C@]12CCCN[C@]1(/C=N/c1cccc([N+](=O)[O-])c1)O[C@@H](Cl)C2

conformer	shape	energy above the lowest (kJ/mol)
1	N7-C8-C9-N10 127°; C9-N10-C11-C12 47°; C14-C15-N16-O17 0°; C2 on C3 axial; C23 on C3 equatorial; C9 on C8 axial; O20 on C8 equatorial	0.00
2	N7-C8-C9-N10 110°; C9-N10-C11-C12 -46°; C14-C15-N16-O17 -1°; C2 on C3 axial; C23 on C3 equatorial; C9 on C8 axial; O20 on C8 equatorial	4.60
3	N7-C8-C9-N10 111°; C9-N10-C11-C12 48°; C14-C15-N16-O17 -179°; C2 on C3 axial; C23 on C3 equatorial; C9 on C8 axial; O20 on C8 equatorial	8.99
4	N7-C8-C9-N10 -22°; C9-N10-C11-C12 -48°; C14-C15-N16-O17 -180°; C2 on C3 axial; C23 on C3 equatorial; C9 on C8 axial; O20 on C8 equatorial	12.57

### C#C[C@]12CCCN[C@]1(/C=N\c1cccc([N+](=O)[O-])c1)O[C@H](Cl)C2

conformer	shape	energy above the lowest (kJ/mol)
1	N7-C8-C9-N10 -92°; C9-N10-C11-C12 62°; C14-C15-N16-O17 1°; C2 on C3 axial; C23 on C3 equatorial; C9 on C8 axial; O20 on C8 equatorial	0.00
2	N7-C8-C9-N10 -89°; C9-N10-C11-C12 -124°; C14-C15-N16-O17 -177°; C2 on C3 axial; C23 on C3 equatorial; C9 on C8 axial; O20 on C8 equatorial	0.02

### C#C[C@]12CCCN[C@@]1(/C=N/c1cccc([N+](=O)[O-])c1)O[C@H](Cl)C2

conformer	shape	energy above the lowest (kJ/mol)
1	N7-C8-C9-N10 -8°; C9-N10-C11-C12 -141°; C14-C15-N16-O17 2°; C2 on C3 equatorial; C23 on C3 axial; C9 on C8 axial; O20 on C8 equatorial	0.00
2	N7-C8-C9-N10 4°; C9-N10-C11-C12 -45°; C14-C15-N16-O17 179°; C2 on C3 equatorial; C23 on C3 axial; C9 on C8 axial; O20 on C8 equatorial	0.65
3	N7-C8-C9-N10 -5°; C9-N10-C11-C12 44°; C14-C15-N16-O17 2°; C2 on C3 equatorial; C23 on C3 axial; C9 on C8 axial; O20 on C8 equatorial	1.61
4	N7-C8-C9-N10 1°; C9-N10-C11-C12 137°; C14-C15-N16-O17 177°; C2 on C3 equatorial; C23 on C3 axial; C9 on C8 axial; O20 on C8 equatorial	1.77

### CC(C)c1nnsc1Br

conformer	shape	energy above the lowest (kJ/mol)
1	C1-C2-C4-N5 -62°	0.00
2	C1-C2-C4-N5 -117°	5.63

16
CC(C)c1nnsc1Br conformer 1, 0.00 kJ/mol
C 1.3851 -0.0284 -1.1053
C 0.0355 0.3899 -0.5247
C -1.1174 -0.1516 -1.3678
C -0.0898 -0.0832 0.8907
N -0.0565 -1.4248 1.1616
N -0.1715 -1.7336 2.4054
S -0.3343 -0.3626 3.3676
C -0.2425 0.6684 2.0281
Br -0.3411 2.5222 2.1549
H 1.4787 0.3286 -2.1303
H 2.2102 0.3785 -0.5223
H 1.4709 -1.1144 -1.1079
H -0.0198 1.4797 -0.5075
H -2.0808 0.1675 -0.9724
H -1.0953 -1.2406 -1.3765
H -1.0313 0.2047 -2.3936

16
CC(C)c1nnsc1Br conformer 2, 5.63 kJ/mol
C -0.7562 1.1382 1.0753
C -0.2429 -0.2429 0.6717
C 1.1749 -0.4874 1.1853
C -0.3481 -0.4670 -0.8099
N -1.1696 -1.4665 -1.2615
N -1.2147 -1.6061 -2.5420
S -0.2271 -0.4926 -3.3125
C 0.2700 0.1917 -1.8466
Br 1.4738 1.6127 -1.7833
H -0.1282 1.9269 0.6633
H -0.7469 1.2335 2.1604
H -1.7758 1.2949 0.7265
H -0.9004 -0.9948 1.1095
H 1.8725 0.2436 0.7788
H 1.5246 -1.4822 0.9138
H 1.1941 -0.4022 2.2712

### O=S(=O)(CC1CCC1)[C@H]1CSCCC[C@H]2CCCC[C@H]21

conformer	shape	energy above the lowest (kJ/mol)
1	O1-S2-C4-C5 -178°; S2-C4-C5-C6 -81°; O1-S2-C9-C10 -55°; C14 on C15 axial; C9 on C20 equatorial	0.00
2	O1-S2-C4-C5 38°; S2-C4-C5-C6 -176°; O1-S2-C9-C10 48°; C14 on C15 axial; C9 on C20 equatorial	0.21
3	O1-S2-C4-C5 -65°; S2-C4-C5-C6 -74°; O1-S2-C9-C10 173°; C14 on C15 axial; C9 on C20 equatorial	2.83
4	O1-S2-C4-C5 -64°; S2-C4-C5-C6 -178°; O1-S2-C9-C10 51°; C14 on C15 axial; C9 on C20 equatorial	3.96
5	O1-S2-C4-C5 19°; S2-C4-C5-C6 -72°; O1-S2-C9-C10 -60°; C14 on C15 axial; C9 on C20 equatorial	8.85

### O=S(=O)(CC1CCC1)[C@H]1CSCCC[C@H]2CCCC[C@@H]21

conformer	shape	energy above the lowest (kJ/mol)
1	O1-S2-C4-C5 43°; S2-C4-C5-C6 -173°; O1-S2-C9-C10 37°; C14 on C15 equatorial; C9 on C20 equatorial	0.00
2	O1-S2-C4-C5 -173°; S2-C4-C5-C6 166°; O1-S2-C9-C10 -68°; C14 on C15 equatorial; C9 on C20 equatorial	1.70
3	O1-S2-C4-C5 -35°; S2-C4-C5-C6 -179°; O1-S2-C9-C10 176°; C14 on C15 equatorial; C9 on C20 equatorial	3.01
4	O1-S2-C4-C5 64°; S2-C4-C5-C6 -178°; O1-S2-C9-C10 173°; C14 on C15 equatorial; C9 on C20 equatorial	5.70
5	O1-S2-C4-C5 -61°; S2-C4-C5-C6 -176°; O1-S2-C9-C10 159°	7.97